Acidities (computed, gas phase, 298.15 K, ±0.02 eV)

**C[Si](C)(CO)c1cccc2cc(C=O)c(C(Cl)c3ncon3)nc12**

ion formed: atom, deprotonation enthalpy (eV)
C[Si](C)(C[O-])c1cccc2cc(C=O)c(C(Cl)c3ncon3)nc12: O, 15.770

**CC(=O)NN1CC(N)CC1=O**

CC(=O)[N-]N1CC(N)CC1=O: N, 14.871
CC(=O)NN1CC(N)[CH-]C1=O: C, 15.599
[CH2-]C(=O)NN1CC(N)CC1=O: C, 15.742
CC(=O)NN1CC([NH-])CC1=O: N, 16.378

**CC(CCC(F)(F)F)CC(=O)O**

CC(CCC(F)(F)F)CC(=O)[O-]: O, 14.676
CC([CH-]C(=O)O)CCC(F)(F)F: C, 15.544

**C#Cc1cocc1C(=O)OC**

[C-]#Cc1cocc1C(=O)OC: C, 16.026